## Isomers, computed (isolated molecules, 298.15 K, machine-learned potential, ±0.2 kcal/mol)

### C7H10O

isomer                    enthalpy above the lowest of these (kcal/mol)
C=C[C@@H]1C[C@@H]1C(C)=O  0.2
C=C[C@@H]1C[C@H]1C(C)=O   0.0

### C7H11BF3N5O4S

isomer                                          enthalpy above the lowest of these (kcal/mol)
C[C@@H]([C@H](NO)Nc1nnsc1B(O)OC(N)=O)C(F)(F)F   0.3
C[C@@H]([C@@H](NO)Nc1nnsc1B(O)OC(N)=O)C(F)(F)F  0.0